Bond dissociation enthalpies (computed, isolated molecules, 298.15 K, ±0.5 kcal/mol):

O=C(O)N1CCC([N+](=O)[O-])CC1=O:

{"bond": "C-N", "radicals_formed": "O=C(O)N1CC[CH]CC1=O + O=[N+][O-]", "bond_dissociation_enthalpy_kcal_per_mol": 58.7}
{"bond": "C-H", "radicals_formed": "O=C(O)N1CC[C]([N+](=O)[O-])CC1=O + hydrogen atom ([H])", "bond_dissociation_enthalpy_kcal_per_mol": 94.1}
{"bond": "C-H", "radicals_formed": "O=C(O)N1[CH]CC([N+](=O)[O-])CC1=O + hydrogen atom ([H])", "bond_dissociation_enthalpy_kcal_per_mol": 94.8}
{"bond": "C-H", "radicals_formed": "O=C(O)N1CCC([N+](=O)[O-])[CH]C1=O + hydrogen atom ([H])", "bond_dissociation_enthalpy_kcal_per_mol": 96.0}
{"bond": "C-H", "radicals_formed": "O=C(O)N1C[CH]C([N+](=O)[O-])CC1=O + hydrogen atom ([H])", "bond_dissociation_enthalpy_kcal_per_mol": 100.4}
{"bond": "C-N", "radicals_formed": "O=[C]O + O=C1CC([N+](=O)[O-])CC[N]1", "bond_dissociation_enthalpy_kcal_per_mol": 105.2}
{"bond": "O-H", "radicals_formed": "[O]C(=O)N1CCC([N+](=O)[O-])CC1=O + hydrogen atom ([H])", "bond_dissociation_enthalpy_kcal_per_mol": 113.2}
{"bond": "C-O", "radicals_formed": "O=[C]N1CCC([N+](=O)[O-])CC1=O + hydroxyl radical ([OH])", "bond_dissociation_enthalpy_kcal_per_mol": 113.3}

O=C(O)N1CCC(c2ccccc2)CC1=O:

{"bond": "C-H", "radicals_formed": "O=C(O)N1CC[C](c2ccccc2)CC1=O + hydrogen atom ([H])", "bond_dissociation_enthalpy_kcal_per_mol": 86.3}
{"bond": "C-H", "radicals_formed": "O=C(O)N1CCC(c2ccccc2)[CH]C1=O + hydrogen atom ([H])", "bond_dissociation_enthalpy_kcal_per_mol": 92.3}
{"bond": "C-H", "radicals_formed": "O=C(O)N1[CH]CC(c2ccccc2)CC1=O + hydrogen atom ([H])", "bond_dissociation_enthalpy_kcal_per_mol": 94.3}
{"bond": "C-H", "radicals_formed": "O=C(O)N1C[CH]C(c2ccccc2)CC1=O + hydrogen atom ([H])", "bond_dissociation_enthalpy_kcal_per_mol": 99.6}
{"bond": "C-C", "radicals_formed": "O=C(O)N1CC[CH]CC1=O + phenyl radical ([c]1ccccc1)", "bond_dissociation_enthalpy_kcal_per_mol": 100.5}
{"bond": "C-N", "radicals_formed": "O=[C]O + O=C1CC(c2ccccc2)CC[N]1", "bond_dissociation_enthalpy_kcal_per_mol": 104.7}
{"bond": "C-H", "radicals_formed": "O=C(O)N1CCC(c2[c]cccc2)CC1=O + hydrogen atom ([H])", "bond_dissociation_enthalpy_kcal_per_mol": 111.8}
{"bond": "O-H", "radicals_formed": "[O]C(=O)N1CCC(c2ccccc2)CC1=O + hydrogen atom ([H])", "bond_dissociation_enthalpy_kcal_per_mol": 112.5}
{"bond": "C-H", "radicals_formed": "O=C(O)N1CCC(c2c[c]ccc2)CC1=O + hydrogen atom ([H])", "bond_dissociation_enthalpy_kcal_per_mol": 112.8}
{"bond": "C-H", "radicals_formed": "O=C(O)N1CCC(c2cc[c]cc2)CC1=O + hydrogen atom ([H])", "bond_dissociation_enthalpy_kcal_per_mol": 113.1}
{"bond": "C-O", "radicals_formed": "O=[C]N1CCC(c2ccccc2)CC1=O + hydroxyl radical ([OH])", "bond_dissociation_enthalpy_kcal_per_mol": 113.3}

O=C1CC(Br)CCN1:

{"bond": "C-Br", "radicals_formed": "O=C1C[CH]CCN1 + bromine atom ([Br])", "bond_dissociation_enthalpy_kcal_per_mol": 70.4}
{"bond": "C-H", "radicals_formed": "O=C1CC(Br)C[CH]N1 + hydrogen atom ([H])", "bond_dissociation_enthalpy_kcal_per_mol": 91.2}
{"bond": "C-H", "radicals_formed": "O=C1[CH]C(Br)CCN1 + hydrogen atom ([H])", "bond_dissociation_enthalpy_kcal_per_mol": 92.5}
{"bond": "C-H", "radicals_formed": "O=C1C[C](Br)CCN1 + hydrogen atom ([H])", "bond_dissociation_enthalpy_kcal_per_mol": 97.3}
{"bond": "C-H", "radicals_formed": "O=C1CC(Br)[CH]CN1 + hydrogen atom ([H])", "bond_dissociation_enthalpy_kcal_per_mol": 99.4}
{"bond": "N-H", "radicals_formed": "O=C1CC(Br)CC[N]1 + hydrogen atom ([H])", "bond_dissociation_enthalpy_kcal_per_mol": 108.2}

O=C1CC(Br)CCN1Br:

{"bond": "Br-N", "radicals_formed": "O=C1CC(Br)CC[N]1 + bromine atom ([Br])", "bond_dissociation_enthalpy_kcal_per_mol": 54.1}
{"bond": "C-Br", "radicals_formed": "O=C1C[CH]CCN1Br + bromine atom ([Br])", "bond_dissociation_enthalpy_kcal_per_mol": 70.4}
{"bond": "C-H", "radicals_formed": "O=C1[CH]C(Br)CCN1Br + hydrogen atom ([H])", "bond_dissociation_enthalpy_kcal_per_mol": 92.9}
{"bond": "C-H", "radicals_formed": "O=C1CC(Br)C[CH]N1Br + hydrogen atom ([H])", "bond_dissociation_enthalpy_kcal_per_mol": 93.2}
{"bond": "C-H", "radicals_formed": "O=C1CC(Br)[CH]CN1Br + hydrogen atom ([H])", "bond_dissociation_enthalpy_kcal_per_mol": 97.8}
{"bond": "C-H", "radicals_formed": "O=C1C[C](Br)CCN1Br + hydrogen atom ([H])", "bond_dissociation_enthalpy_kcal_per_mol": 97.8}

O=C1CC(Br)CCN1Cc1ccccc1:

{"bond": "C-Br", "radicals_formed": "O=C1C[CH]CCN1Cc1ccccc1 + bromine atom ([Br])", "bond_dissociation_enthalpy_kcal_per_mol": 71.1}
{"bond": "C-N", "radicals_formed": "O=C1CC(Br)CC[N]1 + benzyl radical ([CH2]c1ccccc1)", "bond_dissociation_enthalpy_kcal_per_mol": 82.8}
{"bond": "C-H", "radicals_formed": "O=C1CC(Br)CCN1[CH]c1ccccc1 + hydrogen atom ([H])", "bond_dissociation_enthalpy_kcal_per_mol": 88.6}
{"bond": "C-H", "radicals_formed": "O=C1CC(Br)C[CH]N1Cc1ccccc1 + hydrogen atom ([H])", "bond_dissociation_enthalpy_kcal_per_mol": 91.6}
{"bond": "C-H", "radicals_formed": "O=C1[CH]C(Br)CCN1Cc1ccccc1 + hydrogen atom ([H])", "bond_dissociation_enthalpy_kcal_per_mol": 92.7}
{"bond": "C-H", "radicals_formed": "O=C1CC(Br)[CH]CN1Cc1ccccc1 + hydrogen atom ([H])", "bond_dissociation_enthalpy_kcal_per_mol": 97.1}
{"bond": "C-C", "radicals_formed": "[CH2]N1CCC(Br)CC1=O + phenyl radical ([c]1ccccc1)", "bond_dissociation_enthalpy_kcal_per_mol": 97.4}
{"bond": "C-H", "radicals_formed": "O=C1C[C](Br)CCN1Cc1ccccc1 + hydrogen atom ([H])", "bond_dissociation_enthalpy_kcal_per_mol": 97.8}
{"bond": "C-H", "radicals_formed": "O=C1CC(Br)CCN1Cc1c[c]ccc1 + hydrogen atom ([H])", "bond_dissociation_enthalpy_kcal_per_mol": 112.6}
{"bond": "C-H", "radicals_formed": "O=C1CC(Br)CCN1Cc1[c]cccc1 + hydrogen atom ([H])", "bond_dissociation_enthalpy_kcal_per_mol": 112.7}
{"bond": "C-H", "radicals_formed": "O=C1CC(Br)CCN1Cc1cc[c]cc1 + hydrogen atom ([H])", "bond_dissociation_enthalpy_kcal_per_mol": 112.8}

O=C1CC(Br)CCN1Cl:

{"bond": "Cl-N", "radicals_formed": "O=C1CC(Br)CC[N]1 + chlorine atom ([Cl])", "bond_dissociation_enthalpy_kcal_per_mol": 63.4}
{"bond": "C-Br", "radicals_formed": "O=C1C[CH]CCN1Cl + bromine atom ([Br])", "bond_dissociation_enthalpy_kcal_per_mol": 70.4}
{"bond": "C-H", "radicals_formed": "O=C1[CH]C(Br)CCN1Cl + hydrogen atom ([H])", "bond_dissociation_enthalpy_kcal_per_mol": 93.0}
{"bond": "C-H", "radicals_formed": "O=C1CC(Br)C[CH]N1Cl + hydrogen atom ([H])", "bond_dissociation_enthalpy_kcal_per_mol": 93.6}
{"bond": "C-H", "radicals_formed": "O=C1C[C](Br)CCN1Cl + hydrogen atom ([H])", "bond_dissociation_enthalpy_kcal_per_mol": 97.9}
{"bond": "C-H", "radicals_formed": "O=C1CC(Br)[CH]CN1Cl + hydrogen atom ([H])", "bond_dissociation_enthalpy_kcal_per_mol": 97.9}

O=C1CC(C(=O)O)CCN1:

{"bond": "C-H", "radicals_formed": "O=C1C[C](C(=O)O)CCN1 + hydrogen atom ([H])", "bond_dissociation_enthalpy_kcal_per_mol": 90.4}
{"bond": "C-C", "radicals_formed": "O=C1C[CH]CCN1 + O=[C]O", "bond_dissociation_enthalpy_kcal_per_mol": 90.7}
{"bond": "C-H", "radicals_formed": "O=C1CC(C(=O)O)C[CH]N1 + hydrogen atom ([H])", "bond_dissociation_enthalpy_kcal_per_mol": 91.0}
{"bond": "C-H", "radicals_formed": "O=C1[CH]C(C(=O)O)CCN1 + hydrogen atom ([H])", "bond_dissociation_enthalpy_kcal_per_mol": 95.4}
{"bond": "C-H", "radicals_formed": "O=C1CC(C(=O)O)[CH]CN1 + hydrogen atom ([H])", "bond_dissociation_enthalpy_kcal_per_mol": 100.3}
{"bond": "N-H", "radicals_formed": "O=C1CC(C(=O)O)CC[N]1 + hydrogen atom ([H])", "bond_dissociation_enthalpy_kcal_per_mol": 107.9}
{"bond": "C-O", "radicals_formed": "O=[C]C1CCNC(=O)C1 + hydroxyl radical ([OH])", "bond_dissociation_enthalpy_kcal_per_mol": 109.5}
{"bond": "O-H", "radicals_formed": "[O]C(=O)C1CCNC(=O)C1 + hydrogen atom ([H])", "bond_dissociation_enthalpy_kcal_per_mol": 110.1}

O=C1CC(C(F)(F)F)CCN1C1CC1:

{"bond": "C-H", "radicals_formed": "O=C1CC(C(F)(F)F)C[CH]N1C1CC1 + hydrogen atom ([H])", "bond_dissociation_enthalpy_kcal_per_mol": 90.8}
{"bond": "C-H", "radicals_formed": "O=C1[CH]C(C(F)(F)F)CCN1C1CC1 + hydrogen atom ([H])", "bond_dissociation_enthalpy_kcal_per_mol": 94.0}
{"bond": "C-H", "radicals_formed": "O=C1C[C](C(F)(F)F)CCN1C1CC1 + hydrogen atom ([H])", "bond_dissociation_enthalpy_kcal_per_mol": 97.2}
{"bond": "C-C", "radicals_formed": "O=C1C[CH]CCN1C1CC1 + F[C](F)F", "bond_dissociation_enthalpy_kcal_per_mol": 97.6}
{"bond": "C-H", "radicals_formed": "O=C1CC(C(F)(F)F)[CH]CN1C1CC1 + hydrogen atom ([H])", "bond_dissociation_enthalpy_kcal_per_mol": 98.3}
{"bond": "C-N", "radicals_formed": "O=C1CC(C(F)(F)F)CC[N]1 + [CH]1CC1", "bond_dissociation_enthalpy_kcal_per_mol": 99.8}
{"bond": "C-H", "radicals_formed": "O=C1CC(C(F)(F)F)CCN1[C]1CC1 + hydrogen atom ([H])", "bond_dissociation_enthalpy_kcal_per_mol": 100.1}
{"bond": "C-H", "radicals_formed": "O=C1CC(C(F)(F)F)CCN1C1[CH]C1 + hydrogen atom ([H])", "bond_dissociation_enthalpy_kcal_per_mol": 107.5}
{"bond": "C-F", "radicals_formed": "O=C1CC([C](F)F)CCN1C1CC1 + fluorine atom ([F])", "bond_dissociation_enthalpy_kcal_per_mol": 125.7}